Computed bond dissociation enthalpies of CC(C)CC(C)(C)CO (gas phase, 298.15 K, ±0.5 kcal/mol):

bond	radicals formed	bond dissociation enthalpy (kcal/mol)
C-C	methyl radical ([CH3]) + C[CH]CC(C)(C)CO	85.2
C-C	isopropyl radical (C[CH]C) + [CH2]C(C)(C)CO	84.4
C-C	[CH2]C(C)C + C[C](C)CO	84.0
C-C	C[C](CO)CC(C)C + methyl radical ([CH3])	84.4
C-C	C[C](C)CC(C)C + [CH2]O	81.2
C-O	[CH2]C(C)(C)CC(C)C + hydroxyl radical ([OH])	93.8
C-H	[CH2]C(C)CC(C)(C)CO + hydrogen atom ([H])	100.8
C-H	C[C](C)CC(C)(C)CO + hydrogen atom ([H])	94.7
C-H	CC(C)[CH]C(C)(C)CO + hydrogen atom ([H])	98.0
C-H	[CH2]C(C)(CO)CC(C)C + hydrogen atom ([H])	100.2
C-H	CC(C)CC(C)(C)[CH]O + hydrogen atom ([H])	95.0
O-H	CC(C)CC(C)(C)C[O] + hydrogen atom ([H])	104.1